Bonds broken and formed (calculated, gas phase, 298.15 K, bond dissociation enthalpies in kJ/mol, from a machine-learned potential, ±2 kJ/mol)

OC1CC(S)CO1 + methane (C) → CSC1COC(O)C1 + hydrogen ([H][H])
Broken: S-H in OC1CC(S)CO1 366.1, C-H in methane (C) 438.0
Formed: S-C in CSC1COC(O)C1 309.2, H-H in hydrogen ([H][H]) 435.4
ΔH = 804.1 - 744.6 = 59.5 kJ/mol

OC1CC(c2ccccc2)CO1 + hydrogen peroxide (OO) → phenol (Oc1ccccc1) + OC1COC(O)C1
Broken: C-C in OC1CC(c2ccccc2)CO1 422.4, O-O in hydrogen peroxide (OO) 209.5
Formed: C-O in phenol (Oc1ccccc1) 465.9, C-O in OC1COC(O)C1 401.1
ΔH = 631.9 - 867.0 = -235.1 kJ/mol